# Reaction enthalpies from bond strengths, calculated (gas phase, 298.15 K, bond dissociation enthalpies in kJ/mol, machine-learned potential, ±2 kJ/mol)

COC(=O)CC=C=O + C -> CCC=C=O + COC=O
Broken: C-C in COC(=O)CC=C=O 340, C-H in C 438
Formed: C-C in CCC=C=O 327, C-H in COC=O 416
ΔH = 778 - 743 = 35 kJ/mol